## Geometry, calculated (gas phase, Å, at the energy minimum)

### COCC[C@@H](C=O)Oc1ccccc1, C11H14O3

28
COCC[C@@H](C=O)Oc1ccccc1 C11H14O3
H -1.155 0.434 -5.166
C -0.294 -0.373 -1.482
H 2.840 1.248 2.030
H -0.936 -1.123 2.883
C -0.914 0.207 -4.138
H 1.691 -0.750 -2.174
C 0.381 -0.168 -3.783
H -2.897 0.576 -3.415
C 1.112 -0.677 2.426
O -2.225 1.118 1.738
C -1.889 0.286 -3.156
C -1.591 -0.002 -1.823
H 2.674 0.943 3.774
H 1.828 -0.834 1.614
H -0.125 -2.324 1.872
C 2.174 1.353 2.891
H 1.500 -1.169 3.325
O 0.944 0.705 2.661
H 1.151 -0.235 -4.539
C 0.693 -0.456 -2.466
H 1.961 2.404 3.057
H -2.374 0.073 -1.084
C -1.246 0.841 1.093
C -0.844 -0.604 0.823
O 0.117 -0.677 -0.215
C -0.235 -1.255 2.059
H -1.749 -1.152 0.549
H -0.593 1.607 0.648

Rotational constants (GHz): 1.285, 0.381, 0.339

### COc1ccc([C@@H](C=O)CP(C)C)cc1, C12H17O2P

32
COc1ccc([C@@H](C=O)CP(C)C)cc1 C12H17O2P
C -0.288 4.175 0.691
H -0.632 -4.170 -2.869
H -0.480 -2.676 -3.827
H -0.487 -1.455 3.439
C 0.266 2.041 -0.999
C 1.489 -1.789 -0.478
C -1.188 -1.198 -0.077
H 1.301 2.160 -0.675
C -0.644 0.191 1.966
C -0.812 -1.969 -1.179
O 1.015 -2.990 -2.421
H -2.234 -0.961 0.065
C -0.248 -0.709 0.819
P -0.917 2.485 0.337
H 0.644 -4.025 -4.097
C 1.099 -1.026 0.606
H 0.786 4.172 0.889
H -0.485 4.818 -0.166
O 0.585 0.133 4.044
H -0.449 2.204 2.680
H 1.852 -0.658 1.293
H -1.571 -2.324 -1.860
H -0.807 4.592 1.553
C -0.166 1.631 1.794
H 0.111 1.013 -1.322
C 0.533 -2.260 -1.382
C 0.071 -3.488 -3.349
H 0.085 2.697 -1.851
C -0.143 -0.421 3.258
H 2.527 -2.034 -0.650
H 0.925 1.662 1.737
H -1.738 0.178 2.032

Rotational constants (GHz): 0.783, 0.322, 0.257